# Acidities (calculated, gas phase, 298.15 K, from a machine-learned potential, ±2 kJ/mol)

## O=NC(CO)CCC(=O)O

ion formed: atom | deprotonation enthalpy (kJ/mol)
O=NC(CO)CCC(=O)[O-]: O | 1379.3
O=NC(CO)C[CH-]C(=O)O: C | 1495.7

## O=NC(CO)CCO

O=NC(C[O-])CCO: O | 1451.7
O=NC(CO)CC[O-]: O | 1465.5